**Isomers, computed (isolated molecules, 298.15 K)**

C12H24OSi (±3 kJ/mol):

isomer,enthalpy above the lowest of these (kJ/mol)
C[Si](C)(C)[C@@]12CCC[C@@H]1[C@@H](CCO)C2,0.0
CO[C@@]1([Si](C)(C)C)C[C@H]2CCCC[C@H]21,47.7
C=C[C@@H](CCO)C[C@@H](C=C)[Si](C)(C)C,60.5

C10H21NO (±0.9 kJ/mol):

isomer,enthalpy above the lowest of these (kJ/mol)
CN(C)[C@@H]1C[C@@H](C(C)(C)C)CO1,0.0
CN(C)[C@@H]1C[C@H](C(C)(C)C)CO1,0.3

C8H9NO3S (±1 kJ/mol):

isomer,enthalpy above the lowest of these (kJ/mol)
O=C(O)C/C(Cc1cccs1)=N/O,0.0
O=C(O)C/C(Cc1cccs1)=N\O,2.2

C9H12O5 (±3 kJ/mol):

isomer,enthalpy above the lowest of these (kJ/mol)
COC(=O)[C@@H]1C(=O)OC[C@@H]1CC(C)=O,0.0
O=C(O)CC(=O)OC(=O)CC1CCC1,19.1
C=CCCC(=O)OC(=O)CC(=O)OC,45.0
COC(=O)C/C=C/C(=O)COC(C)=O,61.4
CC(=O)CCC(=O)OC(=O)C[C@@H]1CO1,116.7
COC(=O)COCOCc1ccco1,184.0

C9H16OS (±2 kJ/mol):

isomer,enthalpy above the lowest of these (kJ/mol)
CC[C@@H]1CCC=C[C@H]1[S@](C)=O,0.0
COC[C@@H]1C=CCC[C@H]1SC,3.7

C9H9BFNO3 (±3 kJ/mol):

isomer,enthalpy above the lowest of these (kJ/mol)
O=C1N[C@@H](c2ccc(F)cc2)[C@@H]1B(O)O,0.0
N#C[C@@](O)(Cc1ccc(F)cc1)B(O)O,26.4